# Molecules in contact, calculated (isolated molecules, best geometry found, against the relaxed molecules far apart, from a machine-learned potential, ±0.4 kJ/mol)

pair                              energy gained on contact (kJ/mol)
C[C@@H](Br)CO with O=c1cccc[nH]1  35.6
COC/C=C/Br with CCl               17.5

24
C[C@@H](Br)CO and O=c1cccc[nH]1, energy gained on contact 35.6 kJ/mol
C 2.459 3.141 1.019
C 1.694 2.193 0.125
Br 1.695 0.403 0.930
C 0.266 2.644 -0.113
O -0.399 1.880 -1.081
H 3.473 2.789 1.193
H 2.509 4.123 0.544
H 1.961 3.249 1.982
H 2.190 2.045 -0.830
H 0.324 3.676 -0.475
H -0.275 2.653 0.837
H -0.978 1.242 -0.626
O -1.950 0.004 0.186
C -1.589 -1.147 -0.070
C -0.657 -1.540 -1.098
C -0.345 -2.848 -1.296
C -0.923 -3.875 -0.497
C -1.792 -3.514 0.477
N -2.099 -2.198 0.669
H -0.220 -0.745 -1.684
H 0.357 -3.115 -2.074
H -0.680 -4.914 -0.648
H -2.277 -4.215 1.136
H -2.746 -1.929 1.394

18
COC/C=C/Br and CCl, energy gained on contact 17.5 kJ/mol
C -1.558 1.226 -1.157
O -1.134 0.198 -0.285
C -0.642 0.725 0.923
C -0.164 -0.376 1.812
C -0.273 -1.659 1.494
Br 0.362 -3.032 2.618
H -2.361 1.815 -0.705
H -1.928 0.750 -2.060
H -0.726 1.889 -1.409
H 0.187 1.415 0.724
H -1.428 1.297 1.434
H 0.293 -0.078 2.747
H -0.725 -2.014 0.582
C 1.991 -0.585 -1.352
Cl 2.309 1.168 -1.266
H 0.929 -0.736 -1.198
H 2.302 -0.933 -2.330
H 2.565 -1.069 -0.571